Calculated conformers (isolated molecules, atoms numbered as in the SMILES, hydrogens last, ±0.1 kcal/mol)

COCBN

conformer: shape | relative energy (kcal/mol)
1: C1-O2-C3-B4 -180°; O2-C3-B4-N5 1°; C3-B4-N5-H12 0° | 0.00
2: C1-O2-C3-B4 -86°; O2-C3-B4-N5 -8°; C3-B4-N5-H12 -178° | 2.27
3: C1-O2-C3-B4 178°; O2-C3-B4-N5 162°; C3-B4-N5-H12 -3° | 4.06

COCBOC(F)(F)F

1: C1-O2-C3-B4 -178°; O2-C3-B4-O5 -180°; C3-B4-O5-C6 -180°; B4-O5-C6-F7 -61° | 0.00
2: C1-O2-C3-B4 -179°; O2-C3-B4-O5 -1°; C3-B4-O5-C6 179°; B4-O5-C6-F7 -60° | 0.05
3: C1-O2-C3-B4 74°; O2-C3-B4-O5 -178°; C3-B4-O5-C6 -178°; B4-O5-C6-F7 -59° | 1.30
4: C1-O2-C3-B4 93°; O2-C3-B4-O5 -92°; C3-B4-O5-C6 172°; B4-O5-C6-F7 -62° | 3.86

COCB[SiH3]

1: C1-O2-C3-B4 -180°; O2-C3-B4-Si5 0° | 0.00
2: C1-O2-C3-B4 -180°; O2-C3-B4-Si5 0° | 0.37
3: C1-O2-C3-B4 180°; O2-C3-B4-Si5 180° | 1.00
4: C1-O2-C3-B4 77°; O2-C3-B4-Si5 3° | 1.64
5: C1-O2-C3-B4 -72°; O2-C3-B4-Si5 -179° | 2.14

COCBc1ccc([N+](=O)[O-])cc1

1: C1-O2-C3-B4 -179°; O2-C3-B4-C5 0°; C3-B4-C5-C6 -2°; C7-C8-N9-O10 178° | 0.00
2: C1-O2-C3-B4 -180°; O2-C3-B4-C5 -180°; C3-B4-C5-C6 -180°; C7-C8-N9-O10 -180° | 1.88
3: C1-O2-C3-B4 -78°; O2-C3-B4-C5 -10°; C3-B4-C5-C6 -11°; C7-C8-N9-O10 -4° | 1.98
4: C1-O2-C3-B4 -73°; O2-C3-B4-C5 -178°; C3-B4-C5-C6 178°; C7-C8-N9-O10 1° | 3.14

COCCBC#N

1: C1-O2-C3-C4 172°; O2-C3-C4-B5 -57°; C3-C4-B5-C6 -33° | 0.00
2: C1-O2-C3-C4 179°; O2-C3-C4-B5 -55°; C3-C4-B5-C6 148° | 0.52
3: C1-O2-C3-C4 180°; O2-C3-C4-B5 179°; C3-C4-B5-C6 -1° | 0.79
4: C1-O2-C3-C4 180°; O2-C3-C4-B5 179°; C3-C4-B5-C6 179° | 1.30

COCCBC(=O)O

1: C1-O2-C3-C4 179°; O2-C3-C4-B5 -59°; C3-C4-B5-C6 161°; C4-B5-C6-O7 82°; B5-C6-O8-H17 -180° | 0.00
2: C1-O2-C3-C4 -179°; O2-C3-C4-B5 60°; C3-C4-B5-C6 -156°; C4-B5-C6-O7 90°; B5-C6-O8-H17 -180° | 0.43
3: C1-O2-C3-C4 -180°; O2-C3-C4-B5 180°; C3-C4-B5-C6 174°; C4-B5-C6-O7 -87°; B5-C6-O8-H17 180° | 0.44